# Effects of one substituent (computed, isolated molecules, 298.15 K, ±0.02 eV)

## Bond dissociation enthalpy

| substituent | molecule | product | bond dissociation enthalpy (eV) |
| --- | --- | --- | --- |
| methoxycarbonyl | COC(=O)CCCCCO | COC(=O)CC[CH]CCO + [H] | 4.237 |
| benzyl | OCCCCCCc1ccccc1 | OCC[CH]CCCc1ccccc1 + [H] | 4.218 |
| isopropyl | CC(C)CCCCCO | CC(C)CC[CH]CCO + [H] | 4.293 |
| carboxy | O=C(O)CCCCCO | O=C(O)CC[CH]CCO + [H] | 4.251 |
| methylthio | CSCCCCCO | CSCC[CH]CCO + [H] | 4.191 |

## Condensation of the acid with methylamine with CN

| substituent | molecule | product | reaction enthalpy (eV) |
| --- | --- | --- | --- |
| H | NCCC(=O)O | CNC(=O)CCN + O | -0.303 |
| cyanomethyl | N#CCC(CN)C(=O)O | CNC(=O)C(CN)CC#N + O | -0.414 |
| 4-cyanophenyl | N#Cc1ccc(C(CN)C(=O)O)cc1 | CNC(=O)C(CN)c1ccc(C#N)cc1 + O | -0.351 |
| methylthio | CSC(CN)C(=O)O | CNC(=O)C(CN)SC + O | -0.336 |
| mercapto | NCC(S)C(=O)O | CNC(=O)C(S)CN + O | -0.415 |

## Proton affinity

| substituent | molecule | product | proton affinity (eV) |
| --- | --- | --- | --- |
| amino | C#CCNC(=O)CN | C#CCNC(=[OH+])CN | 9.483 |
| 4-cyanophenyl | C#CCNC(=O)Cc1ccc(C#N)cc1 | C#CCNC(=[OH+])Cc1ccc(C#N)cc1 | 9.083 |
| cyano | C#CCNC(=O)CC#N | C#CCNC(=[OH+])CC#N | 8.603 |
| H | C#CCNC(C)=O | C#CCNC(C)=[OH+] | 9.154 |
| difluoromethyl | C#CCNC(=O)CC(F)F | C#CCNC(=[OH+])CC(F)F | 9.007 |